Calculated bond strengths of FC(F)(F)C[SiH2]C(F)(F)F (isolated molecules, 298.15 K, ±0.02 eV)

bond	radicals formed	bond dissociation enthalpy (eV)
C-Si	FC(F)(F)C[SiH2] + F[C](F)F	3.783
C-Si	[CH2]C(F)(F)F + FC(F)(F)[SiH2]	3.962
Si-H	FC(F)(F)C[SiH]C(F)(F)F + [H]	4.088
C-C	F[C](F)F + [CH2][SiH2]C(F)(F)F	4.229
C-H	FC(F)(F)[CH][SiH2]C(F)(F)F + [H]	4.429
C-F	F[C](F)[SiH2]CC(F)(F)F + [F]	5.193
C-F	[F] + F[C](F)C[SiH2]C(F)(F)F	5.486